## Calculated reaction thermochemistry (gas phase, 298.15 K, machine-learned potential, ±0.03 eV)

| reaction | type | heat of reaction (eV) | ΔG (eV) |
| --- | --- | --- | --- |
| COC(N)CCl + Cl -> COC(C)N + ClCl | reverse of the chlorination of a saturated carbon | 1.202 | 1.183 |
| CO + COCC(N)CC(=O)O -> COCC(N)CC(=O)OC + O | reverse of the hydrolysis of the C(=O)-O bond | -0.188 | -0.164 |
| COCC(N)CC(=O)CCl + Cl -> COCC(N)CC(C)=O + ClCl | reverse of the chlorination of a saturated carbon | 1.044 | 0.986 |
| COC(Cl)C(N)CC1CC1 + Cl -> COCC(N)CC1CC1 + ClCl | reverse of the chlorination of a saturated carbon | 1.532 | 1.480 |
| CCCCl + COCCN -> COCC(N)CCCl + C | reverse of the exchange of groups with methane | -0.263 | -0.158 |
| COC(Cl)C(N)CCO + Cl -> COCC(N)CCO + ClCl | reverse of the chlorination of a saturated carbon | 1.545 | 1.519 |
| CC(=O)OCC(N)COCCl + Cl -> COCC(N)COC(C)=O + ClCl | reverse of the chlorination of a saturated carbon | 1.400 | 1.354 |
| CCOC + CP(C)CCN -> COCC(N)CP(C)C + C | reverse of the exchange of groups with methane | -0.300 | -0.197 |
| COCC(N)Cc1cccc(Cl)c1 + Cl -> COCC(N)Cc1ccccc1 + ClCl | reverse of the chlorination of the aromatic ring | 1.276 | 1.232 |
| COC(Cl)C(N)O + Cl -> COCC(N)O + ClCl | reverse of the chlorination of a saturated carbon | 1.444 | 1.406 |
| CC(N)CCOCCl + Cl -> COCCC(C)N + ClCl | reverse of the chlorination of a saturated carbon | 1.388 | 1.351 |